**Calculated conformers (isolated molecules, atoms numbered as in the SMILES, hydrogens last, ±0.1 kcal/mol)**

Cc1cnncc1NO:

{"conformer": "1", "shape": "C6-C7-N8-O9 -23°; C7-N8-O9-H16 121°", "energy_above_the_lowest_kcal_per_mol": 0.00}
{"conformer": "2", "shape": "C6-C7-N8-O9 128°; C7-N8-O9-H16 127°", "energy_above_the_lowest_kcal_per_mol": 1.51}
{"conformer": "3", "shape": "C6-C7-N8-O9 129°; C7-N8-O9-H16 -56°", "energy_above_the_lowest_kcal_per_mol": 4.00}

CO/N=C/C1CCCCCC1:

{"conformer": "1", "shape": "C1-O2-N3-C4 180°; N3-C4-C5-C6 -121°", "energy_above_the_lowest_kcal_per_mol": 0.00}
{"conformer": "2", "shape": "C1-O2-N3-C4 179°; N3-C4-C5-C6 10°", "energy_above_the_lowest_kcal_per_mol": 0.08}
{"conformer": "3", "shape": "C1-O2-N3-C4 179°; N3-C4-C5-C6 -5°", "energy_above_the_lowest_kcal_per_mol": 0.63}
{"conformer": "4", "shape": "C1-O2-N3-C4 -180°; N3-C4-C5-C6 -3°", "energy_above_the_lowest_kcal_per_mol": 0.66}
{"conformer": "5", "shape": "C1-O2-N3-C4 -179°; N3-C4-C5-C6 145°", "energy_above_the_lowest_kcal_per_mol": 1.73}